Bond strengths (calculated, gas phase, 298.15 K, ±0.6 kcal/mol):

**C=CCC(c1ccccc1)c1ccc(N)cc1**

| bond | radicals formed | bond dissociation enthalpy (kcal/mol) |
| --- | --- | --- |
| C-H | C=CCC(c1c[c]c(N)cc1)c1ccccc1 + [H] | 113.0 |
| C-H | C=CCC(c1cc[c]cc1)c1ccc(N)cc1 + [H] | 112.9 |
| C-H | C=CCC(c1c[c]ccc1)c1ccc(N)cc1 + [H] | 112.3 |
| C-H | C=CCC(c1[c]cccc1)c1ccc(N)cc1 + [H] | 111.5 |
| C-H | C=CCC(c1[c]cc(N)cc1)c1ccccc1 + [H] | 111.5 |
| C-H | [CH]=CCC(c1ccccc1)c1ccc(N)cc1 + [H] | 111.4 |
| C-H | C=[C]CC(c1ccccc1)c1ccc(N)cc1 + [H] | 107.6 |
| C-N | C=CCC(c1cc[c]cc1)c1ccccc1 + [NH2] | 104.1 |
| C-C | [CH]=C + [CH2]C(c1ccccc1)c1ccc(N)cc1 | 100.9 |
| C-C | C=CC[CH]c1ccccc1 + Nc1cc[c]cc1 | 90.5 |
| N-H | C=CCC(c1ccccc1)c1ccc([NH])cc1 + [H] | 90.1 |
| C-C | C=CC[CH]c1ccc(N)cc1 + [c]1ccccc1 | 89.3 |
| C-H | C=C[CH]C(c1ccccc1)c1ccc(N)cc1 + [H] | 85.7 |
| C-H | C=CC[C](c1ccccc1)c1ccc(N)cc1 + [H] | 82.7 |
| C-C | [CH2]C=C + Nc1ccc([CH]c2ccccc2)cc1 | 56.1 |

**CC#CC(F)c1ccccc1**

| bond | radicals formed | bond dissociation enthalpy (kcal/mol) |
| --- | --- | --- |
| C-C | [CH3] + [C]#CC(F)c1ccccc1 | 126.7 |
| C-H | CC#CC(F)c1cc[c]cc1 + [H] | 112.9 |
| C-H | CC#CC(F)c1[c]cccc1 + [H] | 112.9 |
| C-H | CC#CC(F)c1c[c]ccc1 + [H] | 112.7 |
| C-C | [C]#CC + F[CH]c1ccccc1 | 109.4 |
| C-C | CC#C[CH]F + [c]1ccccc1 | 91.2 |
| C-H | [CH2]C#CC(F)c1ccccc1 + [H] | 90.9 |
| C-F | CC#C[CH]c1ccccc1 + [F] | 88.7 |
| C-H | CC#C[C](F)c1ccccc1 + [H] | 77.5 |

**CC#CC(c1ccccc1)C(F)(F)F**

| bond | radicals formed | bond dissociation enthalpy (kcal/mol) |
| --- | --- | --- |
| C-F | CC#CC([C](F)F)c1ccccc1 + [F] | 127.4 |
| C-C | [CH3] + [C]#CC(c1ccccc1)C(F)(F)F | 127.0 |
| C-H | CC#CC(c1[c]cccc1)C(F)(F)F + [H] | 113.0 |
| C-H | CC#CC(c1cc[c]cc1)C(F)(F)F + [H] | 113.0 |
| C-H | CC#CC(c1c[c]ccc1)C(F)(F)F + [H] | 112.8 |
| C-C | [C]#CC + FC(F)(F)[CH]c1ccccc1 | 112.0 |
| C-C | CC#C[CH]C(F)(F)F + [c]1ccccc1 | 91.6 |
| C-H | [CH2]C#CC(c1ccccc1)C(F)(F)F + [H] | 91.6 |
| C-H | CC#C[C](c1ccccc1)C(F)(F)F + [H] | 81.5 |
| C-C | CC#C[CH]c1ccccc1 + F[C](F)F | 76.5 |

**CC(=O)C(OC(F)(F)F)c1ccccc1**

| bond | radicals formed | bond dissociation enthalpy (kcal/mol) |
| --- | --- | --- |
| C-F | CC(=O)C(O[C](F)F)c1ccccc1 + [F] | 128.0 |
| C-H | CC(=O)C(OC(F)(F)F)c1[c]cccc1 + [H] | 113.7 |
| C-H | CC(=O)C(OC(F)(F)F)c1cc[c]cc1 + [H] | 113.1 |
| C-H | CC(=O)C(OC(F)(F)F)c1c[c]ccc1 + [H] | 112.9 |
| C-O | CC(=O)C([O])c1ccccc1 + F[C](F)F | 101.3 |
| C-H | [CH2]C(=O)C(OC(F)(F)F)c1ccccc1 + [H] | 96.5 |
| C-C | CC(=O)[CH]OC(F)(F)F + [c]1ccccc1 | 93.2 |
| C-C | [CH3] + O=[C]C(OC(F)(F)F)c1ccccc1 | 87.0 |
| C-H | CC(=O)[C](OC(F)(F)F)c1ccccc1 + [H] | 84.9 |
| C-O | CC(=O)[CH]c1ccccc1 + [O]C(F)(F)F | 80.5 |
| C-C | C[C]=O + FC(F)(F)O[CH]c1ccccc1 | 69.3 |

**CC(=O)C(c1ccccc1)C(C)(C)C**

| bond | radicals formed | bond dissociation enthalpy (kcal/mol) |
| --- | --- | --- |
| C-H | CC(=O)C(c1cc[c]cc1)C(C)(C)C + [H] | 112.9 |
| C-H | CC(=O)C(c1c[c]ccc1)C(C)(C)C + [H] | 112.5 |
| C-H | CC(=O)C(c1[c]cccc1)C(C)(C)C + [H] | 112.5 |
| C-H | [CH2]C(C)(C)C(C(C)=O)c1ccccc1 + [H] | 101.6 |
| C-H | [CH2]C(=O)C(c1ccccc1)C(C)(C)C + [H] | 96.3 |
| C-C | CC(=O)[CH]C(C)(C)C + [c]1ccccc1 | 93.6 |
| C-H | CC(=O)[C](c1ccccc1)C(C)(C)C + [H] | 90.9 |
| C-C | C[C](C)C(C(C)=O)c1ccccc1 + [CH3] | 86.0 |
| C-C | [CH3] + CC(C)(C)C([C]=O)c1ccccc1 | 83.8 |
| C-C | C[C]=O + CC(C)(C)[CH]c1ccccc1 | 72.4 |
| C-C | CC(=O)[CH]c1ccccc1 + C[C](C)C | 68.6 |

**CC(=O)C(c1ccccc1)c1ccc(C)cc1**

| bond | radicals formed | bond dissociation enthalpy (kcal/mol) |
| --- | --- | --- |
| C-H | CC(=O)C(c1cc[c]cc1)c1ccc(C)cc1 + [H] | 112.8 |
| C-H | CC(=O)C(c1c[c]ccc1)c1ccc(C)cc1 + [H] | 112.5 |
| C-H | CC(=O)C(c1c[c]c(C)cc1)c1ccccc1 + [H] | 112.3 |
| C-H | CC(=O)C(c1[c]cccc1)c1ccc(C)cc1 + [H] | 112.3 |
| C-H | CC(=O)C(c1[c]cc(C)cc1)c1ccccc1 + [H] | 112.2 |
| C-C | CC(=O)C(c1cc[c]cc1)c1ccccc1 + [CH3] | 103.4 |
| C-H | [CH2]C(=O)C(c1ccccc1)c1ccc(C)cc1 + [H] | 96.5 |
| C-H | [CH2]c1ccc(C(C(C)=O)c2ccccc2)cc1 + [H] | 89.4 |
| C-C | CC(=O)[CH]c1ccccc1 + Cc1cc[c]cc1 | 84.7 |
| C-C | [CH3] + Cc1ccc(C([C]=O)c2ccccc2)cc1 | 84.5 |
| C-C | CC(=O)[CH]c1ccc(C)cc1 + [c]1ccccc1 | 83.8 |
| C-H | CC(=O)[C](c1ccccc1)c1ccc(C)cc1 + [H] | 81.0 |
| C-C | C[C]=O + Cc1ccc([CH]c2ccccc2)cc1 | 64.1 |

**CC(=O)CC(Br)c1ccccc1**

| bond | radicals formed | bond dissociation enthalpy (kcal/mol) |
| --- | --- | --- |
| C-H | CC(=O)CC(Br)c1cc[c]cc1 + [H] | 113.0 |
| C-H | CC(=O)CC(Br)c1c[c]ccc1 + [H] | 112.8 |
| C-H | CC(=O)CC(Br)c1[c]cccc1 + [H] | 112.2 |
| C-C | CC(=O)C[CH]Br + [c]1ccccc1 | 101.6 |
| C-H | [CH2]C(=O)CC(Br)c1ccccc1 + [H] | 96.2 |
| C-H | CC(=O)[CH]C(Br)c1ccccc1 + [H] | 91.4 |
| C-H | CC(=O)C[C](Br)c1ccccc1 + [H] | 87.2 |
| C-C | [CH3] + O=[C]CC(Br)c1ccccc1 | 85.0 |
| C-C | C[C]=O + [CH2]C(Br)c1ccccc1 | 81.1 |
| C-C | [CH2]C(C)=O + Br[CH]c1ccccc1 | 72.1 |
| C-Br | CC(=O)C[CH]c1ccccc1 + [Br] | 58.4 |

**CC(=O)CC(c1ccccc1)[N+](=O)[O-]**

| bond | radicals formed | bond dissociation enthalpy (kcal/mol) |
| --- | --- | --- |
| C-H | CC(=O)CC(c1cc[c]cc1)[N+](=O)[O-] + [H] | 113.1 |
| C-H | CC(=O)CC(c1c[c]ccc1)[N+](=O)[O-] + [H] | 113.0 |
| C-H | CC(=O)CC(c1[c]cccc1)[N+](=O)[O-] + [H] | 112.7 |
| C-C | CC(=O)C[CH][N+](=O)[O-] + [c]1ccccc1 | 100.7 |
| C-H | [CH2]C(=O)CC(c1ccccc1)[N+](=O)[O-] + [H] | 96.7 |
| C-H | CC(=O)[CH]C(c1ccccc1)[N+](=O)[O-] + [H] | 94.7 |
| C-H | CC(=O)C[C](c1ccccc1)[N+](=O)[O-] + [H] | 89.7 |
| C-C | [CH3] + O=[C]CC(c1ccccc1)[N+](=O)[O-] | 86.6 |
| C-C | C[C]=O + [CH2]C(c1ccccc1)[N+](=O)[O-] | 85.6 |
| C-C | [CH2]C(C)=O + O=[N+]([O-])[CH]c1ccccc1 | 73.6 |
| C-N | CC(=O)C[CH]c1ccccc1 + O=[N+][O-] | 50.0 |